**Bonds broken and formed, calculated (gas phase, 298.15 K, bond dissociation enthalpies in kcal/mol, ±0.5 kcal/mol)**

C=Cc1cocc1C#N + F (hydrogen fluoride) -> C=CF + N#Cc1ccoc1; broken C-C in C=Cc1cocc1C#N 125.5, F-H in F (hydrogen fluoride) 136.3; formed C-F in C=CF 124.1, C-H in N#Cc1ccoc1 121.7; ΔH 261.8 - 245.8 = 16.0 kcal/mol

C=Cc1cocc1N + OO (hydrogen peroxide) -> C=CO (vinyl alcohol) + Nc1cocc1O; broken C-C in C=Cc1cocc1N 123.8, O-O in OO (hydrogen peroxide) 50.1; formed C-O in C=CO (vinyl alcohol) 109.7, C-O in Nc1cocc1O 114.2; ΔH 173.9 - 223.9 = -50.0 kcal/mol